# Geometry (computed, isolated molecules, Å, at the energy minimum)

## C=C/C=C/C=C/C=C/CC(=O)O, C10H12O2

Rotational constants (GHz): 5.120, 0.195, 0.192

24
C10H12O2
C -3.210 -0.866 3.478
C 2.739 0.341 -2.801
C -1.643 -0.628 1.592
C 2.575 1.305 -3.948
C -0.099 -0.372 -0.307
C -1.938 -0.487 2.901
H -0.850 -0.786 -0.972
H 3.398 0.789 -2.058
H 0.369 0.171 1.670
O 1.548 1.559 -4.516
H -3.948 -1.279 2.799
C -0.382 -0.246 1.006
H 3.276 -0.522 -3.209
H 3.573 2.435 -5.046
O 3.758 1.853 -4.298
C 1.160 0.027 -0.896
H 0.686 -0.459 -2.883
H -1.194 -0.068 3.571
H -2.391 -1.047 0.927
C -3.509 -0.732 4.777
H 1.909 0.434 -0.224
C 1.435 -0.071 -2.204
H -4.472 -1.028 5.166
H -2.792 -0.323 5.475

## C=C/C=C/C=C\C=C/CC(=O)O, C10H12O2

Rotational constants (GHz): 4.763, 0.218, 0.209

24
C10H12O2
O -1.822 1.436 -5.170
C 1.137 -1.090 4.149
C 1.053 -0.037 3.161
C -0.770 0.589 -3.242
H 1.355 0.959 3.472
H -2.388 1.185 -5.911
H 0.156 1.640 -0.954
C 0.554 0.840 0.927
C 0.626 -0.228 1.895
C 0.138 0.737 -0.357
C 1.573 -0.897 5.402
H 0.826 -2.081 3.837
C -0.722 -0.560 -2.283
H -0.328 -1.386 -0.420
C -1.672 0.325 -4.419
H 0.328 -1.226 1.597
H 0.220 0.802 -3.657
H -1.037 -1.515 -2.678
H 1.621 -1.708 6.113
C -0.317 -0.476 -1.005
H 1.890 0.082 5.736
O -2.193 -0.721 -4.698
H 0.870 1.816 1.279
H -1.098 1.515 -2.772

## C=C/C=C/C=C\C=C\CC(=O)O, C10H12O2

Rotational constants (GHz): 2.479, 0.235, 0.222

24
C10H12O2
C 2.571 0.233 -2.312
H 0.837 -2.496 0.281
H -2.548 2.215 2.168
H -0.875 -2.129 1.873
C 1.011 -0.497 -0.506
C 2.532 -0.183 -3.759
C -0.541 -1.283 1.284
C 0.438 -1.493 0.376
H 2.082 1.202 -2.214
C -1.204 -0.028 1.551
H -0.901 0.851 0.994
O 2.252 -1.275 -4.175
O 2.882 0.839 -4.569
C -2.869 1.349 2.736
H 0.649 0.522 -0.438
C 1.965 -0.783 -1.403
H -4.337 2.428 3.810
H 3.626 0.396 -2.072
H -4.195 0.630 4.215
H -2.507 -0.770 3.027
C -3.854 1.479 3.636
H 2.327 -1.800 -1.497
C -2.190 0.101 2.462
H 2.850 0.493 -5.470

## C=C/C=C/C=C/C=C\CO, C9H12O

Rotational constants (GHz): 5.581, 0.329, 0.316

22
C9H12O
H -0.220 0.274 1.369
C 0.075 0.813 0.477
H 0.004 -3.987 -1.074
H 0.094 4.110 1.497
C 0.292 -3.457 -1.976
H 0.412 -5.219 -3.140
H -0.102 -1.857 0.155
H -0.505 1.498 3.028
C 0.189 -1.323 -0.744
H 0.800 -3.638 -4.016
C 0.414 -2.019 -1.878
C 0.513 -4.145 -3.104
C -0.458 2.586 2.963
C -0.022 3.039 1.608
H -2.330 2.971 2.623
C 0.194 2.255 0.536
C 0.310 0.110 -0.651
H 0.704 -1.485 -2.777
O -1.707 3.166 3.327
H 0.246 2.931 3.719
H 0.489 2.736 -0.391
H 0.607 0.641 -1.551

## C=C/C=C/C=C\C=C/CO, C9H12O

Rotational constants (GHz): 6.537, 0.341, 0.332

22
C9H12O
H -0.891 -0.060 1.453
H -1.036 -3.683 0.404
C 1.622 4.474 -1.803
H -0.029 1.510 0.341
H 0.794 -0.442 -1.930
H -2.465 -3.859 1.414
H 1.659 5.510 -1.503
H 2.061 4.213 -2.757
C -0.850 -1.057 1.032
O -0.756 -4.290 2.371
C 0.402 1.201 -0.604
C -1.437 -3.500 1.401
C 1.052 3.542 -1.028
C 0.976 2.141 -1.383
H 1.412 1.847 -2.333
H -1.830 -1.805 2.721
H 0.617 3.829 -0.077
C -1.397 -2.049 1.758
C 0.342 -0.192 -0.977
C -0.212 -1.198 -0.262
H -0.168 -2.189 -0.693
H 0.134 -3.942 2.454

## C=C/C=C/C=C/C=C/O, C8H10O

Rotational constants (GHz): 17.811, 0.388, 0.380

19
C8H10O
C 3.337 0.731 2.046
H 2.025 -0.558 0.118
O 4.005 1.388 3.027
C -0.518 -0.477 -0.730
C -2.445 -1.110 -2.133
H 1.438 1.594 2.289
C 0.108 0.270 0.331
C -1.819 -0.357 -1.068
H 0.105 -1.175 -1.281
H -4.168 -1.573 -3.269
C 1.408 0.144 0.670
H -0.516 0.969 0.879
H 3.401 1.993 3.466
C 2.043 0.886 1.732
H -1.814 -1.803 -2.678
H -4.389 -0.308 -1.939
H 3.982 0.039 1.524
H -2.445 0.339 -0.519
C -3.738 -0.992 -2.467